Distorted molecules: calculated positions (Å) and forces (eV/Å, ±0.009); atoms in the order of the SMILES, hydrogens last

O=C(C(=O)[N+](=O)[O-])c1ccc(Cl)cc1:

Energy above the relaxed shape: 6.63 eV

atom x y z Fx Fy Fz
O1 0.44 -0.36 -2.23 12.27 6.60 -31.35
C2 0.09 -0.58 -1.32 -14.99 -11.14 19.21
C3 -1.09 -1.75 -1.33 -0.34 -5.57 5.46
O4 -1.09 -2.80 -0.52 -0.31 5.60 -4.82
N5 -2.22 -1.63 -2.45 3.67 4.80 3.50
O6 -2.55 -2.60 -2.96 -2.19 -3.37 -2.54
O7 -2.48 -0.42 -2.61 -0.53 -1.55 -0.37
C8 0.37 0.01 -0.23 2.04 5.45 14.49
C9 1.47 0.93 -0.18 -0.16 1.41 -0.95
C10 1.88 1.75 0.89 -10.03 -8.39 0.01
C11 1.02 1.51 2.03 4.98 3.07 -0.63
Cl12 1.56 2.51 3.33 -0.42 0.14 0.91
C13 0.06 0.61 2.19 1.35 -0.85 -7.03
C14 -0.33 -0.12 1.05 0.77 -0.31 -1.70
H15 1.82 1.19 -1.17 0.75 -0.40 -0.01
H16 2.63 2.29 0.81 6.57 5.33 -0.24
H17 -0.37 0.56 3.03 -3.45 -0.67 6.11
H18 -1.17 -0.80 1.14 0.02 -0.16 -0.05

Bond to hydrogen, length, relaxed length, force on H away from its neighbour:
C9–H15 1.08 1.08 0.16
C10–H16 0.93 1.08 8.44
C13–H17 0.94 1.08 7.04
C14–H18 1.08 1.08 0.08

NC=C=CC[N+](=O)[O-]:

Energy above the relaxed shape: 0.26 eV

atom x y z Fx Fy Fz
N1 2.51 1.31 -0.88 -0.28 -0.23 1.81
C2 1.66 1.27 0.28 1.63 2.58 -0.47
C3 0.75 0.40 0.51 -1.39 -1.94 0.76
C4 -0.08 -0.56 0.86 -1.23 1.69 -0.85
C5 -1.58 -0.47 0.54 1.04 0.03 -1.00
N6 -1.92 -1.56 -0.46 -0.61 1.27 -0.25
O7 -1.95 -2.67 -0.01 0.21 -2.01 0.91
O8 -2.18 -1.29 -1.62 0.30 0.64 0.10
H9 2.64 2.23 -1.22 0.16 0.91 -0.24
H10 2.19 0.73 -1.61 -0.37 -0.70 -0.68
H11 1.80 2.14 0.99 -0.04 -1.26 -0.90
H12 0.19 -1.43 1.39 0.65 -1.03 0.63
H13 -1.84 0.45 0.06 0.10 0.49 -0.29
H14 -2.22 -0.62 1.38 -0.16 -0.43 0.47

Bond to hydrogen, length, relaxed length, force on H away from its neighbour:
N1–H9 0.99 1.01 0.95
N1–H10 0.99 1.00 1.04
C2–H11 1.13 1.08 -1.54
C4–H12 1.05 1.09 1.33
C5–H13 1.07 1.08 0.53
C5–H14 1.07 1.08 0.53

CC[C@@H](O)C(C)C:

Energy above the relaxed shape: 1.32 eV

atom x y z Fx Fy Fz
C1 2.49 0.25 -1.42 -1.05 -3.94 1.77
C2 0.93 0.20 -1.27 -0.82 0.92 -0.55
C3 0.43 -0.23 0.10 3.25 -1.40 0.70
O4 1.03 0.76 0.98 -0.76 -1.28 2.65
C5 -1.03 -0.42 0.33 0.43 -0.49 -2.97
C6 -1.75 0.85 -0.01 -4.29 -1.11 -4.15
C7 -1.35 -0.91 1.67 -0.33 0.67 1.54
H8 2.96 0.87 -0.67 -0.12 0.24 -0.31
H9 2.90 -0.88 -1.23 -0.75 2.55 -0.54
H10 2.64 0.50 -2.42 0.91 0.58 -1.23
H11 0.56 1.25 -1.43 0.23 -0.89 0.01
H12 0.42 -0.44 -2.06 0.86 0.62 0.81
H13 0.97 -1.25 0.32 -0.92 1.42 -0.21
H14 0.93 0.42 1.96 0.25 0.95 -2.77
H15 -1.30 -1.22 -0.48 0.12 1.20 1.45
H16 -2.94 0.68 0.10 2.54 0.44 0.03
H17 -1.68 1.16 -1.16 0.10 -0.84 2.44
H18 -1.50 1.69 0.53 0.77 1.79 1.58
H19 -0.81 -1.80 1.93 0.32 -0.53 0.18
H20 -1.21 -0.15 2.48 0.20 -0.43 -0.70
H21 -2.40 -1.10 1.68 -0.92 -0.47 0.28

Bond to hydrogen, length, relaxed length, force on H away from its neighbour:
C1–H8 1.08 1.09 -0.13
C1–H9 1.22 1.09 -2.70
C1–H10 1.04 1.09 1.45
C2–H11 1.12 1.09 -0.91
C2–H12 1.14 1.10 -1.30
C3–H13 1.17 1.09 -1.69
O4–H14 1.04 0.96 -2.94
C5–H15 1.17 1.10 -1.85
C6–H16 1.21 1.09 -2.56
C6–H17 1.19 1.09 -2.56
C6–H18 1.03 1.10 2.48
C7–H19 1.07 1.09 0.64
C7–H20 1.12 1.08 -0.77
C7–H21 1.07 1.09 0.99